## Enthalpies of isomers (computed, gas phase, 298.15 K, ±1.2 kJ/mol)

### C10H14F3N3O3

isomer: enthalpy above the lowest of these (kJ/mol)
CC(C)(C)c1n[nH]cc1[C@](O)(/C=N/O)OC(F)(F)F: 0.0
CC(C)(C)c1n[nH]cc1[C@](O)(/C=N\O)OC(F)(F)F: 8.2

### C6H9N

C#C/C=C/N(C)C: 0.0
C#C/C=C\N(C)C: 7.7

### C11H16F3N5O2S

NN[C@H]1CC[C@@H](C(F)(F)F)CC[C@@H]1S(=O)(=O)c1nccnn1: 0.0
NN[C@H]1CC[C@H](C(F)(F)F)CC[C@@H]1S(=O)(=O)c1nccnn1: 1.2
NN[C@H]1CC[C@H](C(F)(F)F)CC[C@H]1S(=O)(=O)c1nccnn1: 5.8
NN[C@H]1CC[C@@H](C(F)(F)F)CC[C@H]1S(=O)(=O)c1nccnn1: 6.3